**Computed enthalpies of homolysis (isolated molecules, 298.15 K, ±0.5 kcal/mol)**

**CCC(=O)NCBr**

bond: radicals formed; enthalpy of homolysis (kcal/mol)
N-H: CCC(=O)[N]CBr + [H]; 108.1
C-H: [CH2]CC(=O)NCBr + [H]; 101.8
C-N: CC[C]=O + [NH]CBr; 96.3
C-H: CCC(=O)N[CH]Br + [H]; 96.1
C-N: CCC([NH])=O + [CH2]Br; 95.7
C-H: C[CH]C(=O)NCBr + [H]; 93.2
C-C: [CH2]C + O=[C]NCBr; 89.2
C-C: [CH3] + [CH2]C(=O)NCBr; 86.5
C-Br: [CH2]NC(=O)CC + [Br]; 65.0

**CCC(=O)NCC(=O)O**

O-H: CCC(=O)NCC([O])=O + [H]; 111.3
C-O: CCC(=O)NC[C]=O + [OH]; 110.4
N-H: CCC(=O)[N]CC(=O)O + [H]; 108.5
C-H: [CH2]CC(=O)NCC(=O)O + [H]; 101.8
C-N: CC[C]=O + [NH]CC(=O)O; 96.6
C-H: C[CH]C(=O)NCC(=O)O + [H]; 93.5
C-N: CCC([NH])=O + [CH2]C(=O)O; 91.6
C-C: [CH2]C + O=[C]NCC(=O)O; 88.3
C-C: [CH2]NC(=O)CC + O=[C]O; 86.4
C-C: [CH3] + [CH2]C(=O)NCC(=O)O; 86.4
C-H: CCC(=O)N[CH]C(=O)O + [H]; 83.5

**CCC(=O)NCC(=O)OC**

N-H: CCC(=O)[N]CC(=O)OC + [H]; 108.3
C-H: [CH2]CC(=O)NCC(=O)OC + [H]; 102.5
C-O: CCC(=O)NC[C]=O + C[O]; 101.6
C-H: [CH2]OC(=O)CNC(=O)CC + [H]; 100.0
C-N: CC[C]=O + COC(=O)C[NH]; 96.6
C-H: C[CH]C(=O)NCC(=O)OC + [H]; 93.5
C-N: CCC([NH])=O + [CH2]C(=O)OC; 91.9
C-O: CCC(=O)NCC([O])=O + [CH3]; 89.6
C-C: [CH2]C + COC(=O)CN[C]=O; 88.1
C-C: [CH2]NC(=O)CC + CO[C]=O; 87.6
C-C: [CH3] + [CH2]C(=O)NCC(=O)OC; 87.5
C-H: CCC(=O)N[CH]C(=O)OC + [H]; 83.9

**CCC(=O)NCC(C)=O**

N-H: CCC(=O)[N]CC(C)=O + [H]; 108.3
C-H: [CH2]CC(=O)NCC(C)=O + [H]; 101.5
C-N: CC[C]=O + CC(=O)C[NH]; 97.3
C-H: [CH2]C(=O)CNC(=O)CC + [H]; 96.3
C-H: C[CH]C(=O)NCC(C)=O + [H]; 93.4
C-N: CCC([NH])=O + [CH2]C(C)=O; 91.2
C-C: [CH2]C + CC(=O)CN[C]=O; 88.0
C-C: CCC(=O)NC[C]=O + [CH3]; 87.1
C-C: [CH3] + [CH2]C(=O)NCC(C)=O; 86.3
C-H: CCC(=O)N[CH]C(C)=O + [H]; 80.9
C-C: [CH2]NC(=O)CC + C[C]=O; 78.7